# Computed electron affinities of radicals (isolated molecules, 298.15 K, ±0.5 kcal/mol)

radical: anion, electron affinity (kcal/mol)
[NH]C1CN(C=O)CCO1: [NH-]C1CN(C=O)CCO1, 41.8
CS(=O)NC(=S)[N]Br: CS(=O)NC(=S)[N-]Br, 81.8
CS(=O)[N]C(=S)NBr: CS(=O)[N-]C(=S)NBr, 83.0